Calculated positions (Å), a relaxed molecule. Atoms in the order of the SMILES, hydrogens last

23
C9H13N
C 2.007 1.989 2.469
C 1.187 1.173 1.510
C -0.062 1.606 1.074
C -0.839 0.850 0.206
C -0.394 -0.397 -0.262
N -1.186 -1.184 -1.096
C -0.522 -2.231 -1.842
C -2.264 -0.520 -1.798
C 0.874 -0.826 0.162
C 1.635 -0.055 1.031
H 1.767 1.743 3.505
H 3.072 1.806 2.327
H 1.827 3.054 2.332
H -0.441 2.563 1.410
H -1.793 1.242 -0.105
H -0.094 -2.971 -1.168
H -1.257 -2.739 -2.460
H 0.278 -1.851 -2.489
H -1.914 0.303 -2.434
H -2.775 -1.249 -2.423
H -2.994 -0.123 -1.095
H 1.279 -1.763 -0.185
H 2.608 -0.421 1.333

Bonds of each atom but hydrogen, with their lengths:
C1: C2 1.503, H11 1.092, H12 1.090, H13 1.089
C2: C1 1.503, C3 1.392, C10 1.392
C3: C2 1.392, C4 1.389, H14 1.083
C4: C3 1.389, C5 1.404, H15 1.077
C5: C4 1.404, N6 1.394, C9 1.404
N6: C5 1.394, C7 1.447, C8 1.448
C7: N6 1.447, H16 1.089, H17 1.086, H18 1.097
C8: N6 1.448, H19 1.097, H20 1.088, H21 1.088
C9: C5 1.404, C10 1.389, H22 1.078
C10: C2 1.392, C9 1.389, H23 1.083

Aromatic bonds: C2:C3, C2:C10, C3:C4, C4:C5, C5:C9, C9:C10

SMILES: Cc1ccc(N(C)C)cc1